Relaxed molecules: calculated positions (Å); atoms in no particular order

atom x y z
F1 -1.928 -2.049 3.654
C2 -1.802 1.060 -3.014
C3 1.008 -1.345 1.685
H4 2.393 0.573 -1.735
H5 1.333 1.694 0.197
H6 1.953 -1.805 1.426
O7 -0.517 2.398 -1.147
H8 2.064 -0.997 -1.019
Cl9 3.315 0.677 0.911
H10 -2.329 0.317 2.703
C11 0.711 -0.066 1.215
C12 1.681 0.020 -1.120
C13 -0.493 0.532 1.580
H14 -2.369 0.592 -2.212
H15 0.340 -3.007 2.894
H16 -2.314 1.952 -3.364
C17 0.121 -2.022 2.511
S18 -0.219 1.595 -2.363
C19 -1.066 -1.399 2.854
C20 1.631 0.654 0.269
C21 0.323 -0.038 -1.812
H22 -1.644 0.372 -3.843
H23 0.385 -0.652 -2.713
H24 -0.451 -0.439 -1.155
H25 -0.733 1.514 1.196
C26 -1.394 -0.133 2.407

SMILES: C[S@@](=O)CC[C@H](Cl)c1ccc(F)cc1

atom x y z
H1 -1.548 1.791 0.150
O2 -2.202 -0.201 1.618
H3 -0.750 -0.477 2.974
H4 0.949 -0.736 1.294
C5 -0.278 -0.559 -0.494
C6 -1.071 -0.508 1.920
C7 -0.610 2.708 2.323
H8 2.002 -3.986 -2.625
O9 0.058 1.829 1.444
C10 1.656 -3.086 -3.131
H11 2.520 -2.593 -3.574
C12 0.972 -2.195 -2.198
C13 -0.461 1.929 0.129
C14 0.194 0.881 -0.745
H15 -0.097 -2.113 0.998
H16 -0.146 2.606 3.300
H17 -1.354 -0.605 -0.680
C18 0.395 -1.463 -1.432
H19 -0.010 1.126 -1.788
H20 -0.252 2.930 -0.264
C21 -0.044 -1.021 0.947
H22 -1.671 2.452 2.393
H23 -0.514 3.744 1.986
H24 1.276 0.935 -0.608
H25 0.988 -3.386 -3.937

SMILES: CC#C[C@@H](CC=O)CCOC

atom x y z
H1 -3.499 -2.782 0.673
H2 -1.105 -3.429 0.411
S3 1.877 2.999 -0.780
H4 -2.167 0.454 1.845
C5 -0.120 0.192 1.272
H6 -3.922 -1.195 1.320
C7 -3.213 -2.019 1.395
C8 1.546 1.397 -1.324
H9 0.147 1.215 1.504
H10 1.213 -2.670 0.078
C11 -1.807 -1.545 1.157
H12 3.483 0.522 -1.116
C13 -0.275 2.627 -2.097
H14 0.198 4.659 -1.397
H15 2.962 -0.999 0.713
H16 2.493 0.634 1.168
H17 2.210 -0.580 -1.620
H18 -0.041 0.444 -2.416
H19 -3.314 -2.452 2.391
C20 2.438 0.255 -0.955
C21 0.434 3.612 -1.474
C22 -1.429 -0.238 1.460
C23 -0.834 -2.410 0.655
C24 2.251 -0.198 0.505
C25 0.852 -0.674 0.775
H26 -1.213 2.801 -2.602
C27 0.363 1.358 -2.007
C28 0.474 -1.980 0.468

SMILES: Cc1ccc(CCc2cccs2)cc1

atom x y z
H1 0.588 1.285 2.101
H2 -0.895 -1.043 -0.920
H3 2.445 -2.295 -0.542
C4 1.460 -1.848 -0.610
C5 -0.883 -0.112 -0.367
H6 -0.510 2.154 1.024
O7 2.481 -0.186 0.738
H8 1.235 2.114 0.710
C9 0.382 1.535 1.060
H10 -2.848 0.212 0.416
C11 1.472 -0.557 0.171
H12 0.719 -2.538 -0.207
H13 1.213 -1.669 -1.656
C14 -2.192 0.602 -0.362
C15 0.240 0.283 0.250
F16 -2.826 0.388 -1.578
H17 -2.083 1.676 -0.230

SMILES: CC(=O)/C(C)=C/CF

atom x y z
H1 -0.948 -2.578 -0.814
F2 3.537 -3.621 -2.002
O3 -2.257 3.906 2.368
H4 0.959 1.242 -0.484
C5 2.249 -1.717 -1.491
H6 0.111 2.479 2.389
H7 3.070 0.257 -1.295
C8 -2.263 -0.699 0.695
C9 1.000 0.189 -0.731
C10 -0.065 -1.960 -0.896
H11 1.169 -3.565 -1.602
C12 -1.391 -0.004 -0.051
F13 3.769 -1.900 -3.273
C14 1.122 -2.517 -1.350
F15 4.583 -1.879 -1.284
C16 -1.650 1.392 -0.455
H17 -0.594 0.822 2.394
C18 -0.140 -0.604 -0.569
H19 -0.835 1.909 3.791
C20 3.535 -2.287 -2.011
H21 -3.178 -0.250 1.048
O22 -3.295 1.654 2.446
H23 -1.508 1.593 -1.513
S24 -2.215 2.509 2.048
C25 -0.717 1.854 2.710
H26 -2.057 -1.723 0.973
C27 -2.005 2.440 0.295
C28 2.190 -0.361 -1.185
H29 -2.175 3.412 -0.149

SMILES: C=C(/C=C\S(C)(=O)=O)c1ccc(C(F)(F)F)cc1

atom x y z
C1 0.889 -0.221 -0.706
O2 -1.071 -1.280 0.167
H3 -2.572 -1.638 -1.193
H4 0.947 0.703 -1.280
O5 -0.172 1.668 0.695
H6 0.550 1.931 3.147
H7 1.578 -0.951 -1.128
H8 -0.539 -1.102 -2.893
O9 1.305 -0.019 0.631
C10 -1.204 -0.700 -2.122
H11 2.127 1.190 2.763
H12 -1.353 0.364 -2.342
O13 -2.415 -1.394 -2.115
C14 -0.516 -0.781 -0.782
C15 0.637 0.979 1.258
C16 1.047 1.083 2.692
H17 0.767 0.166 3.206

SMILES: CC(=O)OCC(=O)CO

atom x y z
C1 0.219 0.631 1.112
H2 -2.670 2.878 -1.761
N3 0.466 -4.558 1.708
H4 2.970 -2.322 1.461
H5 -1.515 -4.116 2.032
H6 -0.654 0.149 0.699
C7 -1.742 2.683 -2.292
C8 0.324 0.626 2.609
C9 0.915 -1.771 1.797
H10 0.406 1.740 -3.516
H11 -1.224 -1.679 2.123
H12 2.488 -4.745 1.396
C13 -1.781 1.796 -3.555
H14 -2.586 1.065 -3.500
C15 1.685 -4.036 1.556
C16 -0.529 -3.688 1.906
C17 0.374 2.200 -0.843
H18 1.638 2.246 0.814
H19 0.817 1.465 3.076
C20 -0.748 1.672 -1.662
C21 -0.438 1.187 -3.102
H22 2.227 -0.053 1.732
H23 0.914 3.034 -1.282
C24 -0.361 -2.311 1.958
C25 1.182 -0.318 1.815
H26 -0.493 0.200 3.175
H27 -1.816 2.291 -4.522
C28 0.789 1.754 0.349
C29 1.956 -2.674 1.592
H30 -0.271 0.122 -3.248
H31 -1.304 0.899 -1.132
H32 -1.240 3.630 -2.493

SMILES: C(=C/[C@@H]1C[C@H]1c1ccncc1)/C1CCC1

atom x y z
H1 4.013 0.521 1.601
H2 1.206 0.032 -1.921
H3 0.295 -0.343 3.509
Cl4 -3.195 1.473 -2.991
C5 0.220 -0.242 1.357
C6 -0.816 -0.129 -1.736
H7 -0.839 -0.066 -2.817
H8 -3.320 -0.865 -2.837
C9 -2.153 -0.241 -1.134
H10 2.900 0.402 -0.613
C11 2.198 0.100 2.652
F12 2.798 0.163 3.849
C13 0.844 -0.178 2.595
C14 -3.315 -0.064 -2.100
C15 2.958 0.310 1.516
H16 -0.832 -0.465 1.300
H17 -4.241 -0.061 -1.538
O18 -2.406 -0.501 0.026
C19 2.321 0.240 0.286
C20 0.416 -0.057 -1.182
C21 0.948 -0.028 0.178

SMILES: O=C(/C=C\c1ccc(F)cc1)CCl